**Proton affinities (computed, isolated molecules, 298.15 K, ±3 kJ/mol)**

O=[N+]([O-])C(O)c1nncc(NO)c1CO:

ion formed	atom	proton affinity (kJ/mol)
O=[N+]([O-])C(O)c1[nH+]ncc(NO)c1CO	N	934
O=[N+]([O-])C(O)c1n[nH+]cc(NO)c1CO	N	913
O=[N+]([O-])C(O)c1nncc([NH2+]O)c1CO	N	809
O=[N+]([O-])C(O)c1nncc(NO)c1C[OH2+]	O	784

O=[N+]([O-])C1(CCNc2noc3c2SCCC3)CCCOC1:

ion formed	atom	proton affinity (kJ/mol)
O=[N+]([O-])C1(CCNc2[nH+]oc3c2SCCC3)CCCOC1	N	961
O=[N+]([O-])C1(CC[NH2+]c2noc3c2SCCC3)CCCOC1	N	906
O=[N+]([O-])C1(CCNc2noc3c2[SH+]CCC3)CCCOC1	S	848

O=[N+]([O-])C1(F)CCNS1:

ion formed	atom	proton affinity (kJ/mol)
O=[N+]([O-])C1(F)CC[NH2+]S1	N	825
O=[N+]([O-])C1(F)CCN[SH+]1	S	751

O=[N+]([O-])C1(OCc2ncno2)CCCC1:

ion formed	atom	proton affinity (kJ/mol)
O=[N+]([O-])C1(OCc2[nH+]cno2)CCCC1	N	884
O=[N+]([O-])C1(OCc2nc[nH+]o2)CCCC1	N	836
O=[N+]([O-])C1([OH+]Cc2ncno2)CCCC1	O	777

O=[N+]([O-])C1(S)CNCS1:

ion formed	atom	proton affinity (kJ/mol)
O=[N+]([O-])C1(S)C[NH2+]CS1	N	862
O=[N+]([O-])C1(S)CNC[SH+]1	S	777
O=[N+]([O-])C1([SH2+])CNCS1	S	753